# Electron affinities of radicals, calculated (gas phase, 298.15 K, machine-learned potential, ±2 kJ/mol)

radical: anion | electron affinity (kJ/mol)
CC(C)(C)c1ccc(C([NH])=O)cc1: CC(C)(C)c1ccc(C([NH-])=O)cc1 | 290